Conformers, computed (isolated molecules, atoms numbered as in the SMILES, hydrogens last, machine-learned potential, ±0.004 eV):

**OCCc1cc(O)n[nH]1**

| conformer | shape | energy above the lowest (eV) |
| --- | --- | --- |
| 1 | H10-O1-C2-C3 -177°; O1-C2-C3-C4 67°; C2-C3-C4-C5 131°; C5-C6-O7-H16 179°; hydrogen bond N9-H···O1 2.24 Å | 0.000 |
| 2 | H10-O1-C2-C3 -73°; O1-C2-C3-C4 61°; C2-C3-C4-C5 94°; C5-C6-O7-H16 179° | 0.039 |
| 3 | H10-O1-C2-C3 -178°; O1-C2-C3-C4 -177°; C2-C3-C4-C5 -79°; C5-C6-O7-H16 -179° | 0.105 |
| 4 | H10-O1-C2-C3 68°; O1-C2-C3-C4 178°; C2-C3-C4-C5 -79°; C5-C6-O7-H16 -180° | 0.127 |
| 5 | H10-O1-C2-C3 -169°; O1-C2-C3-C4 69°; C2-C3-C4-C5 -64°; C5-C6-O7-H16 180° | 0.129 |

**OCCc1cc(S)[nH]n1**

| conformer | shape | energy above the lowest (eV) |
| --- | --- | --- |
| 1 | H10-O1-C2-C3 59°; O1-C2-C3-C4 -67°; C2-C3-C4-C5 -153°; C5-C6-S7-H16 -92°; hydrogen bond O1-H···N9 2.07 Å | 0.000 |
| 2 | H10-O1-C2-C3 -63°; O1-C2-C3-C4 65°; C2-C3-C4-C5 166°; C5-C6-S7-H16 93°; hydrogen bond O1-H···N9 2.11 Å | 0.000 |
| 3 | H10-O1-C2-C3 -64°; O1-C2-C3-C4 62°; C2-C3-C4-C5 -84°; C5-C6-S7-H16 -91° | 0.064 |
| 4 | H10-O1-C2-C3 173°; O1-C2-C3-C4 -68°; C2-C3-C4-C5 63°; C5-C6-S7-H16 92° | 0.098 |

**OCc1cc(-c2ccc(Cl)cc2)[nH]n1**

| conformer | shape | energy above the lowest (eV) |
| --- | --- | --- |
| 1 | H15-O1-C2-C3 -17°; O1-C2-C3-C4 -168°; C4-C5-C6-C7 -148°; hydrogen bond O1-H···N14 2.11 Å | 0.000 |
| 2 | H15-O1-C2-C3 178°; O1-C2-C3-C4 -5°; C4-C5-C6-C7 -151° | 0.063 |

**OCc1cc(-c2ccc(F)cc2)n[nH]1**

| conformer | shape | energy above the lowest (eV) |
| --- | --- | --- |
| 1 | H15-O1-C2-C3 63°; O1-C2-C3-C4 -139°; C4-C5-C6-C7 0° | 0.000 |
| 2 | H15-O1-C2-C3 171°; O1-C2-C3-C4 167°; C4-C5-C6-C7 173° | 0.023 |
| 3 | H15-O1-C2-C3 180°; O1-C2-C3-C4 180°; C4-C5-C6-C7 180° | 0.025 |
| 4 | H15-O1-C2-C3 -50°; O1-C2-C3-C4 -44°; C4-C5-C6-C7 178° | 0.070 |

**OCc1cc(C2CCC2)[nH]n1**

| conformer | shape | energy above the lowest (eV) |
| --- | --- | --- |
| 1 | H12-O1-C2-C3 1°; O1-C2-C3-C4 179°; C4-C5-C6-C7 -52°; hydrogen bond O1-H···N11 2.06 Å | 0.000 |
| 2 | H12-O1-C2-C3 0°; O1-C2-C3-C4 179°; C4-C5-C6-C7 127°; hydrogen bond O1-H···N11 2.06 Å | 0.005 |
| 3 | H12-O1-C2-C3 0°; O1-C2-C3-C4 179°; C4-C5-C6-C7 -4°; hydrogen bond O1-H···N11 2.06 Å | 0.035 |
| 4 | H12-O1-C2-C3 174°; O1-C2-C3-C4 -45°; C4-C5-C6-C7 -3° | 0.079 |

**OCc1cc(CF)n[nH]1**

| conformer | shape | energy above the lowest (eV) |
| --- | --- | --- |
| 1 | H10-O1-C2-C3 -65°; O1-C2-C3-C4 140°; C4-C5-C6-F7 -65° | 0.000 |
| 2 | H10-O1-C2-C3 -173°; O1-C2-C3-C4 -170°; C4-C5-C6-F7 64° | 0.025 |
| 3 | H10-O1-C2-C3 -50°; O1-C2-C3-C4 -38°; C4-C5-C6-F7 -60° | 0.081 |